# Conformers, calculated (isolated molecules, atoms numbered as in the SMILES, hydrogens last, machine-learned potential, ±0.4 kJ/mol)

## C#CCC(=O)/C=C/[C@H](O)Br

conformer: shape, energy above the lowest (kJ/mol)
1: C2-C3-C4-O5 131°; C3-C4-C6-C7 -178°; C6-C7-C8-O9 2°; C7-C8-O9-H17 178°, 0.00
2: C2-C3-C4-O5 -130°; C3-C4-C6-C7 -179°; C6-C7-C8-O9 5°; C7-C8-O9-H17 179°, 0.46
3: C2-C3-C4-O5 -114°; C3-C4-C6-C7 0°; C6-C7-C8-O9 1°; C7-C8-O9-H17 177°, 0.85
4: C2-C3-C4-O5 115°; C3-C4-C6-C7 0°; C6-C7-C8-O9 -134°; C7-C8-O9-H17 180°, 2.88
5: C2-C3-C4-O5 -2°; C3-C4-C6-C7 -179°; C6-C7-C8-O9 4°; C7-C8-O9-H17 180°, 3.85

## C#CCC(=O)/C=C\[C@H](O)Br

1: C2-C3-C4-O5 -133°; C3-C4-C6-C7 176°; C6-C7-C8-O9 25°; C7-C8-O9-H17 -41°; hydrogen bond O9-H···O5 1.68 Å, 0.00
2: C2-C3-C4-O5 130°; C3-C4-C6-C7 -177°; C6-C7-C8-O9 25°; C7-C8-O9-H17 -41°; hydrogen bond O9-H···O5 1.68 Å, 0.72
3: C2-C3-C4-O5 -3°; C3-C4-C6-C7 179°; C6-C7-C8-O9 26°; C7-C8-O9-H17 -41°; hydrogen bond O9-H···O5 1.68 Å, 3.79
4: C2-C3-C4-O5 133°; C3-C4-C6-C7 177°; C6-C7-C8-O9 -148°; C7-C8-O9-H17 178°, 9.79
5: C2-C3-C4-O5 -131°; C3-C4-C6-C7 173°; C6-C7-C8-O9 -147°; C7-C8-O9-H17 178°, 10.28

## C#CCC(=O)/C=C/[C@H](O)CC(=O)O

1: C2-C3-C4-O5 -129°; C3-C4-C6-C7 179°; C6-C7-C8-O9 3°; C7-C8-O9-H20 175°; C7-C8-C10-C11 -177°; hydrogen bond O9-H···O12 2.10 Å, 0.00
2: C2-C3-C4-O5 0°; C3-C4-C6-C7 178°; C6-C7-C8-O9 1°; C7-C8-O9-H20 175°; C7-C8-C10-C11 -178°; hydrogen bond O9-H···O12 2.09 Å, 2.90
3: C2-C3-C4-O5 -114°; C3-C4-C6-C7 2°; C6-C7-C8-O9 -132°; C7-C8-O9-H20 178°; C7-C8-C10-C11 179°; hydrogen bond O9-H···O12 2.08 Å, 4.17
4: C2-C3-C4-O5 119°; C3-C4-C6-C7 -3°; C6-C7-C8-O9 3°; C7-C8-O9-H20 -74°; C7-C8-C10-C11 66°; hydrogen bond O9-H···O12 2.00 Å, 4.44
5: C2-C3-C4-O5 -1°; C3-C4-C6-C7 177°; C6-C7-C8-O9 -1°; C7-C8-O9-H20 -74°; C7-C8-C10-C11 67°; hydrogen bond O9-H···O12 2.00 Å, 6.95

## C#CCC(=O)/C=C\[C@H](O)CC(=O)O

1: C2-C3-C4-O5 -128°; C3-C4-C6-C7 166°; C6-C7-C8-O9 -158°; C7-C8-O9-H20 176°; C7-C8-C10-C11 178°; hydrogen bond O9-H···O12 2.10 Å, 0.00
2: C2-C3-C4-O5 -129°; C3-C4-C6-C7 167°; C6-C7-C8-O9 -154°; C7-C8-O9-H20 -67°; C7-C8-C10-C11 64°; hydrogen bond O9-H···O12 2.09 Å, 2.77
3: C2-C3-C4-O5 -138°; C3-C4-C6-C7 -162°; C6-C7-C8-O9 -70°; C7-C8-O9-H20 70°; C7-C8-C10-C11 -174°; hydrogen bond O9-H···O5 1.89 Å; hydrogen bond O13-H···O9 1.79 Å, 7.85
4: C2-C3-C4-O5 -135°; C3-C4-C6-C7 -163°; C6-C7-C8-O9 -73°; C7-C8-O9-H20 74°; C7-C8-C10-C11 -171°; hydrogen bond O9-H···O5 2.00 Å, 10.53

## C#CCC(=O)/C=C/[C@H](O)CC(C)=O

1: C2-C3-C4-O5 1°; C3-C4-C6-C7 177°; C6-C7-C8-O9 1°; C7-C8-O9-H20 175°; C7-C8-C10-C11 -177°; hydrogen bond O9-H···O13 2.07 Å, 0.00
2: C2-C3-C4-O5 -127°; C3-C4-C6-C7 -180°; C6-C7-C8-O9 3°; C7-C8-O9-H20 -74°; C7-C8-C10-C11 67°; hydrogen bond O9-H···O13 1.96 Å, 1.96
3: C2-C3-C4-O5 117°; C3-C4-C6-C7 -2°; C6-C7-C8-O9 -137°; C7-C8-O9-H20 176°; C7-C8-C10-C11 -180°; hydrogen bond O9-H···O13 2.08 Å, 4.22
4: C2-C3-C4-O5 -116°; C3-C4-C6-C7 1°; C6-C7-C8-O9 -1°; C7-C8-O9-H20 -72°; C7-C8-C10-C11 67°; hydrogen bond O9-H···O13 1.99 Å, 5.33
5: C2-C3-C4-O5 -134°; C3-C4-C6-C7 -179°; C6-C7-C8-O9 -122°; C7-C8-O9-H20 -69°; C7-C8-C10-C11 65°; hydrogen bond O9-H···O13 2.02 Å, 7.71

## C#CCC(=O)/C=C\[C@H](O)CC(C)=O

1: C2-C3-C4-O5 -128°; C3-C4-C6-C7 166°; C6-C7-C8-O9 -159°; C7-C8-O9-H20 178°; C7-C8-C10-C11 -179°; hydrogen bond O9-H···O13 2.05 Å, 0.00
2: C2-C3-C4-O5 134°; C3-C4-C6-C7 170°; C6-C7-C8-O9 -158°; C7-C8-O9-H20 178°; C7-C8-C10-C11 -179°; hydrogen bond O9-H···O13 2.04 Å, 0.95
3: C2-C3-C4-O5 -128°; C3-C4-C6-C7 167°; C6-C7-C8-O9 -155°; C7-C8-O9-H20 -68°; C7-C8-C10-C11 63°; hydrogen bond O9-H···O13 2.07 Å, 3.28
4: C2-C3-C4-O5 133°; C3-C4-C6-C7 169°; C6-C7-C8-O9 -153°; C7-C8-O9-H20 -67°; C7-C8-C10-C11 63°; hydrogen bond O9-H···O13 2.07 Å, 4.33
5: C2-C3-C4-O5 -3°; C3-C4-C6-C7 -164°; C6-C7-C8-O9 -69°; C7-C8-O9-H20 70°; C7-C8-C10-C11 63°; hydrogen bond O9-H···O5 1.93 Å, 10.88